Isomers, computed (gas phase, 298.15 K)

C4H8ClFOS (±0.016 eV)

isomer	enthalpy above the lowest of these (eV)
C[S@@](=O)C[C@H](F)CCl	0.000
C[S@@](=O)[C@@H](Cl)CCF	0.047

C14H9N3O (±0.03 eV)

isomer	enthalpy above the lowest of these (eV)
O=C(c1ccccn1)c1ccnc2ncccc12	0.000
C(#Cc1nnon1)Cc1ccc2ccccc2c1	3.686

C2H6O2S (±0.011 eV)

isomer	enthalpy above the lowest of these (eV)
CS(C)(=O)=O (dimethyl sulfone)	0.000
OCSCO	0.216

C6H13N3 (±0.008 eV)

isomer	enthalpy above the lowest of these (eV)
C1C[C@@H]2NNC[C@@H]2CN1	0.000
C1C[C@@H]2NNC[C@H]2CN1	0.128

C7H9FO3 (±0.009 eV)

isomer	enthalpy above the lowest of these (eV)
C=C(CO/C=C\F)OC(C)=O	0.000
C=C(CO/C=C/F)OC(C)=O	0.009

C14H22N4S (±0.013 eV)

isomer	enthalpy above the lowest of these (eV)
CN(C)/C=C/[C@@H]1CCCS[C@H]1CNc1ccnnc1	0.000
CN(C)/C=C/[C@@H]1CCCS[C@@H]1CNc1ccnnc1	0.073
CN(C)/C=C\[C@@H]1CCCS[C@@H]1CNc1ccnnc1	0.216
CN(C)/C=C\[C@@H]1CCCS[C@H]1CNc1ccnnc1	0.229

C6H10F3NO (±0.009 eV)

isomer	enthalpy above the lowest of these (eV)
C[C@@H]1NC[C@@H](C(F)(F)F)CO1	0.000
C[C@@H]1NC[C@H](C(F)(F)F)CO1	0.153

C11H20ClNO4S (±0.03 eV)

isomer	enthalpy above the lowest of these (eV)
CO[C@@H]1CC[C@H](Cl)[C@@H](C(N)=O)[C@@H](S(C)(=O)=O)CC1	0.000
O=S(=O)(NC1CCC1)[C@@]1(Cl)COC[C@H](CCO)C1	1.498